Enthalpies of isomers, computed (isolated molecules, 298.15 K, ±0.3 kcal/mol)

C5H8F3NS

{"isomer": "FC(F)(F)N[C@H]1C[C@@H](S)C1", "delta_h_relative_to_the_lowest_isomer_listed_kcal_per_mol": 12.2}
{"isomer": "FC(F)(F)[C@@H]1CCN(S)C1", "delta_h_relative_to_the_lowest_isomer_listed_kcal_per_mol": 8.0}
{"isomer": "FC(F)(F)N1CCCSC1", "delta_h_relative_to_the_lowest_isomer_listed_kcal_per_mol": 0.0}

C9H11NO4

{"isomer": "COC(=O)[C@@H]1[C@@H](C#N)[C@H](C=O)[C@@H]1OC", "delta_h_relative_to_the_lowest_isomer_listed_kcal_per_mol": 2.6}
{"isomer": "COC(=O)[C@@H]1[C@@H](C#N)[C@@H](C=O)[C@H]1OC", "delta_h_relative_to_the_lowest_isomer_listed_kcal_per_mol": 2.2}
{"isomer": "COC(=O)[C@@H]1[C@@H](C#N)[C@@H](C=O)[C@@H]1OC", "delta_h_relative_to_the_lowest_isomer_listed_kcal_per_mol": 1.3}
{"isomer": "COC(=O)[C@@H]1[C@@H](C#N)[C@H](C=O)[C@H]1OC", "delta_h_relative_to_the_lowest_isomer_listed_kcal_per_mol": 0.0}